## Isomers (computed, gas phase, 298.15 K, ±0.9 kJ/mol)

### C13H16N2O

isomer                      relative enthalpy (kJ/mol)
CC#CC/N=C(\Cc1ccc(N)cc1)OC  0
CC#CC/N=C(/Cc1ccc(N)cc1)OC  17

### C7H10N2O3

isomer                             relative enthalpy (kJ/mol)
CC[C@@H]1C(=O)NC(=O)[C@H]1C(N)=O   0
CC[C@@H]1C(=O)NC(=O)[C@@H]1C(N)=O  9

### C5H10OSi

isomer                  relative enthalpy (kJ/mol)
[SiH3]C/C=C/[C@@H]1CO1  0
[SiH3]C/C=C\[C@@H]1CO1  4

### C5H6N4O3

isomer              relative enthalpy (kJ/mol)
O=CNNc1nocc1/C=N/O  0
O=CNNc1nocc1/C=N\O  9

### C11H13BrN4O2S

isomer                                           relative enthalpy (kJ/mol)
O=C(Br)c1nc(/N=N/[C@@H]2CCC[C@H](/C=N/O)C2)cs1   0
O=C(Br)c1nc(/N=N/[C@@H]2CCC[C@@H](/C=N/O)C2)cs1  4
O=C(Br)c1nc(/N=N/[C@@H]2CCC[C@@H](/C=N\O)C2)cs1  11

### C10H14

isomer              relative enthalpy (kJ/mol)
C#CC/C(=C\CC)C1CC1  0
C#CC/C(=C/CC)C1CC1  1